Relaxed molecules: computed positions (bohr); atoms in the order of the SMILES, hydrogens last

C=C(C)[C@@H](CN)CC1CC1:

Bonds of each atom but hydrogen, with their lengths:
C1: C2 2.524, H11 2.044, H12 2.044
C2: C1 2.524, C3 2.840, C4 2.851
C3: C2 2.840, H13 2.062, H14 2.057, H15 2.061
C4: C2 2.851, C5 2.903, C7 2.894, H16 2.070
C5: C4 2.903, N6 2.751, H17 2.063, H18 2.062
N6: C5 2.751, H19 1.914, H20 1.915
C7: C4 2.894, C8 2.843, H21 2.067, H22 2.067
C8: C7 2.843, C9 2.835, C10 2.837, H23 2.045
C9: C8 2.835, C10 2.848, H24 2.039, H25 2.042
C10: C8 2.837, C9 2.848, H26 2.042, H27 2.038

atom  x (bohr)  y (bohr)  z (bohr)
C1    -1.858    -1.588    -3.878
C2    -0.869    0.290     -2.512
C3    -1.800    2.958     -2.796
C4    1.247     -0.188    -0.662
C5    3.730     1.016     -1.563
N6    4.678     0.157     -3.999
C7    0.603     0.742     2.002
C8    -1.761    -0.436    3.054
C9    -2.088    -0.683    5.859
C10   -1.593    -2.994    4.270
H11   -3.359    -1.251    -5.224
H12   -1.198    -3.511    -3.664
H13   -0.272    4.235     -3.330
H14   -3.264    3.069     -4.236
H15   -2.583    3.668     -1.027
H16   1.540     -2.235    -0.570
H17   3.510     3.066     -1.645
H18   5.184     0.651     -0.147
H19   5.072     -1.714    -3.916
H20   3.312     0.343     -5.328
H21   2.185     0.293     3.255
H22   0.434     2.802     2.000
H23   -3.465    -0.080    1.980
H24   -3.956    -0.446    6.642
H25   -0.568    -0.009    7.044
H26   0.259     -3.845    4.401
H27   -3.125    -4.309    3.989

CC[C@@H](N)CCl:

Bonds of each atom but hydrogen, with their lengths:
C1: C2 2.876, H7 2.058, H8 2.061, H9 2.057
C2: C1 2.876, C3 2.881, H10 2.064, H11 2.064
C3: C2 2.881, N4 2.755, C5 2.860, H12 2.078
N4: C3 2.755, H13 1.911, H14 1.914
C5: C3 2.860, Cl6 3.385, H15 2.053, H16 2.052
Cl6: C5 3.385

atom  x (bohr)  y (bohr)  z (bohr)
C1    1.307     -1.333    -3.373
C2    0.833     -1.635    -0.552
C3    -0.035    0.806     0.708
N4    -2.448    1.610     -0.351
C5    -0.371    0.337     3.509
Cl6   -1.141    3.189     5.161
H7    -0.427    -0.878    -4.383
H8    2.679     0.162     -3.735
H9    2.044     -3.074    -4.183
H10   2.569     -2.265    0.370
H11   -0.605    -3.080    -0.232
H12   1.460     2.231     0.479
H13   -2.240    2.112     -2.183
H14   -3.069    3.165     0.576
H15   -1.919    -0.971    3.837
H16   1.358     -0.375    4.354

CC(=O)C/C=C(\C)C(C)C:

Bonds of each atom but hydrogen, with their lengths:
C1: C2 2.849, H11 2.060, H12 2.062, H13 2.049
C2: C1 2.849, O3 2.289, C4 2.870
O3: C2 2.289
C4: C2 2.870, C5 2.851, H14 2.054, H15 2.062
C5: C4 2.851, C6 2.531, H16 2.049
C6: C5 2.531, C7 2.838, C8 2.858
C7: C6 2.838, H17 2.060, H18 2.063, H19 2.052
C8: C6 2.858, C9 2.886, C10 2.890, H20 2.064
C9: C8 2.886, H21 2.060, H22 2.059, H23 2.060
C10: C8 2.890, H24 2.061, H25 2.061, H26 2.059

atom  x (bohr)  y (bohr)  z (bohr)
C1    6.434     -0.345    -1.004
C2    5.041     -0.565    1.471
O3    5.482     0.823     3.237
C4    3.015     -2.592    1.630
C5    0.828     -1.984    -0.095
C6    -1.018    -0.327    0.410
C7    -1.159    1.133     2.840
C8    -3.085    0.118     -1.513
C9    -5.709    -0.337    -0.401
C10   -2.923    2.770     -2.649
H11   5.092     -0.151    -2.555
H12   7.511     -2.071    -1.337
H13   7.699     1.266     -0.958
H14   2.428     -2.736    3.593
H15   3.841     -4.396    1.067
H16   0.786     -2.949    -1.902
H17   -1.392    3.146     2.467
H18   -2.789    0.534     3.953
H19   0.531     0.910     3.982
H20   -2.791    -1.241    -3.039
H21   -7.144    -0.179    -1.871
H22   -6.151    1.053     1.052
H23   -5.849    -2.212    0.440
H24   -4.340    3.002     -4.127
H25   -3.271    4.216     -1.222
H26   -1.066    3.114     -3.470

CC/C=C/N(C)CCc1ccccc1:

Bonds of each atom but hydrogen, with their lengths:
C1: C2 2.887, H15 2.062, H16 2.058, H17 2.061
C2: C1 2.887, C3 2.831, H18 2.063, H19 2.068
C3: C2 2.831, C4 2.534, H20 2.048
C4: C3 2.534, N5 2.621, H21 2.050
N5: C4 2.621, C6 2.724, C7 2.736
C6: N5 2.724, H22 2.058, H23 2.075, H24 2.058
C7: N5 2.736, C8 2.902, H25 2.063, H26 2.063
C8: C7 2.902, C9 2.842, H27 2.066, H28 2.063
C9: C8 2.842, C10 2.632, C14 2.637
C10: C9 2.632, C11 2.628, H29 2.047
C11: C10 2.628, C12 2.626, H30 2.043
C12: C11 2.626, C13 2.631, H31 2.043
C13: C12 2.631, C14 2.625, H32 2.042
C14: C9 2.637, C13 2.625, H33 2.046

atom  x (bohr)  y (bohr)  z (bohr)
C1    3.582     -0.127    -5.177
C2    1.111     -1.618    -5.248
C3    -0.975    -0.309    -3.852
C4    -2.067    -1.296    -1.789
N5    -4.074    -0.297    -0.432
C6    -4.926    2.195     -1.126
C7    -4.276    -0.953    2.216
C8    -2.664    0.643     4.026
C9    0.128     0.376     3.568
C10   1.527     2.340     2.513
C11   4.095     2.063     2.029
C12   5.302     -0.199    2.596
C13   3.928     -2.174    3.661
C14   1.364     -1.881    4.144
H15   3.303     1.773     -5.927
H16   4.256     0.054     -3.241
H17   5.045     -1.043    -6.303
H18   1.405     -3.491    -4.435
H19   0.564     -1.915    -7.220
H20   -1.554    1.526     -4.553
H21   -1.421    -3.105    -1.074
H22   -6.542    2.703     0.043
H23   -3.458    3.643     -0.898
H24   -5.516    2.199     -3.098
H25   -6.255    -0.780    2.772
H26   -3.755    -2.940    2.407
H27   -3.119    0.060     5.955
H28   -3.209    2.625     3.857
H29   0.593     4.103     2.057
H30   5.147     3.608     1.204
H31   7.298     -0.425    2.222
H32   4.859     -3.931    4.126
H33   0.309     -3.420    4.983

CP(C)[C@H]1CC[C@@H](S)CC1:

Bonds of each atom but hydrogen, with their lengths:
C1: P2 3.476, H11 2.057, H12 2.062, H13 2.059
P2: C1 3.476, C3 3.474, C4 3.518
C3: P2 3.474, H14 2.059, H15 2.060, H16 2.064
C4: P2 3.518, C5 2.896, C10 2.896, H17 2.070
C5: C4 2.896, C6 2.888, H18 2.067, H19 2.063
C6: C5 2.888, C7 2.879, H20 2.059, H21 2.067
C7: C6 2.879, S8 3.435, C9 2.880, H22 2.069
S8: C7 3.435, H23 2.530
C9: C7 2.880, C10 2.888, H24 2.058, H25 2.066
C10: C4 2.896, C9 2.888, H26 2.069, H27 2.061

atom  x (bohr)  y (bohr)  z (bohr)
C1    -5.548    -0.341    -0.134
P2    -2.450    -1.884    0.186
C3    -2.766    -4.166    -2.414
C4    -0.474    0.528     -1.444
C5    -0.295    2.986     0.076
C6    1.248     2.670     2.497
C7    3.882     1.661     1.922
S8    5.787     1.335     4.762
C9    3.755     -0.793    0.420
C10   2.197     -0.451    -1.988
H11   -5.730    1.200     1.216
H12   -5.846    0.390     -2.039
H13   -7.018    -1.720    0.288
H14   -1.025    -5.241    -2.646
H15   -4.264    -5.500    -1.945
H16   -3.230    -3.239    -4.199
H17   -1.416    0.925     -3.244
H18   0.611     4.415     -1.112
H19   -2.173    3.708     0.532
H20   1.394     4.465     3.496
H21   0.299     1.343     3.767
H22   4.917     3.071     0.817
H23   4.309     -0.397    5.866
H24   5.659     -1.426    -0.039
H25   2.895     -2.247    1.610
H26   3.148     0.922     -3.210
H27   2.130     -2.222    -3.041

CO/C(CC(C)C)=N/Cc1ccco1:

Bonds of each atom but hydrogen, with their lengths:
C1: O2 2.694, H15 2.048, H16 2.056, H17 2.055
O2: C1 2.694, C3 2.550
C3: O2 2.550, C4 2.843, N8 2.399
C4: C3 2.843, C5 2.899, H18 2.061, H19 2.062
C5: C4 2.899, C6 2.879, C7 2.876, H20 2.066
C6: C5 2.879, H21 2.063, H22 2.060, H23 2.058
C7: C5 2.876, H24 2.063, H25 2.060, H26 2.060
N8: C3 2.399, C9 2.736
C9: N8 2.736, C10 2.819, H27 2.062, H28 2.070
C10: C9 2.819, C11 2.560, O14 2.574
C11: C10 2.560, C12 2.711, H29 2.030
C12: C11 2.711, C13 2.556, H30 2.032
C13: C12 2.556, O14 2.578, H31 2.030
O14: C10 2.574, C13 2.578

atom  x (bohr)  y (bohr)  z (bohr)
C1    -5.137    -4.427    0.229
O2    -4.885    -1.752    0.031
C3    -2.790    -0.923    -1.163
C4    -2.705    1.919     -1.183
C5    -0.775    3.017     0.681
C6    -1.268    2.101     3.365
C7    -0.836    5.889     0.546
N8    -1.213    -2.504    -2.040
C9    1.034     -1.576    -3.295
C10   3.278     -1.870    -1.615
C11   3.623     -2.894    0.706
C12   6.249     -2.563    1.293
C13   7.281     -1.363    -0.714
O14   5.493     -0.920    -2.518
H15   -6.908    -4.734    1.211
H16   -3.567    -5.225    1.289
H17   -5.172    -5.289    -1.636
H18   -4.588    2.605     -0.701
H19   -2.273    2.580     -3.088
H20   1.107     2.373     0.124
H21   -3.144    2.679     3.998
H22   -1.160    0.048     3.495
H23   0.121     2.892     4.662
H24   -2.694    6.599     1.093
H25   0.556     6.714     1.821
H26   -0.434    6.561     -1.359
H27   1.327     -2.699    -4.999
H28   0.912     0.402     -3.892
H29   2.188     -3.782    1.834
H30   7.225     -3.140    2.979
H31   9.155     -0.714    -1.148